Conformers of CC(=O)Nc1cccc(/C=C\CCN)c1, calculated (gas phase, atoms numbered as in the SMILES, hydrogens last, ±0.4 kJ/mol)

conformer,shape,energy above the lowest (kJ/mol)
1,C1-C2-N4-C5 -175°; C2-N4-C5-C6 152°; C8-C9-C10-C11 -146°; C10-C11-C12-C13 -104°; C11-C12-C13-N14 176°; hydrogen bond N14-H···O3 2.26 Å,0.0
2,C1-C2-N4-C5 -179°; C2-N4-C5-C6 2°; C8-C9-C10-C11 -142°; C10-C11-C12-C13 -115°; C11-C12-C13-N14 65°,1.5
3,C1-C2-N4-C5 -177°; C2-N4-C5-C6 -8°; C8-C9-C10-C11 128°; C10-C11-C12-C13 -106°; C11-C12-C13-N14 65°,10.7
4,C1-C2-N4-C5 -179°; C2-N4-C5-C6 2°; C8-C9-C10-C11 -144°; C10-C11-C12-C13 141°; C11-C12-C13-N14 178°,11.6
5,C1-C2-N4-C5 -178°; C2-N4-C5-C6 1°; C8-C9-C10-C11 143°; C10-C11-C12-C13 -137°; C11-C12-C13-N14 -178°,12.9